# Electron affinities of radicals, computed (gas phase, 298.15 K, ±0.5 kcal/mol)

radical: anion | electron affinity (kcal/mol)
C=CCC([NH])CC=O: C=CCC([NH-])CC=O | 32.9
C[CH]C(=O)CCC=O: C[CH-]C(=O)CCC=O | 44.3
C=CCC(N)[CH]C=O: C=CCC(N)[CH-]C=O | 45.7
CCC(=O)[CH]CC=O: CCC(=O)[CH-]CC=O | 50.8
CCC(=O)C[CH]C=O: CCC(=O)C[CH-]C=O | 51.7
OCCC1=CC=N[N]1: OCCc1ccn[n-]1 | 73.9